**Bond lengths and angles (computed, isolated molecules, atoms numbered as in the SMILES, hydrogens last)**

CN(C)[C@@H]1CCS[C@@]2(N)[C@H](F)NCC[C@H]12:

| bond | length (Å) |
| --- | --- |
| C1-N2 | 1.454 |
| N2-C3 | 1.451 |
| N2-C4 | 1.465 |
| C4-C5 | 1.530 |
| C5-C6 | 1.517 |
| C6-S7 | 1.814 |
| S7-C8 | 1.824 |
| C8-N9 | 1.461 |
| C8-C10 | 1.538 |
| C10-F11 | 1.380 |
| C10-N12 | 1.436 |
| N12-C13 | 1.463 |
| C13-C14 | 1.518 |
| C14-C15 | 1.529 |
| C15-C4 | 1.560 |
| C15-C8 | 1.541 |

| angle | value (degrees) |
| --- | --- |
| C1-N2-C3 | 109.8 |
| C1-N2-C4 | 115.4 |
| C3-N2-C4 | 111.8 |
| N2-C4-C5 | 114.4 |
| N2-C4-C15 | 113.9 |
| C5-C4-C15 | 112.7 |
| C4-C5-C6 | 110.6 |
| C5-C6-S7 | 111.7 |
| C6-S7-C8 | 101.3 |
| S7-C8-N9 | 110.1 |
| S7-C8-C10 | 105.2 |
| S7-C8-C15 | 111.7 |
| N9-C8-C10 | 110.8 |
| N9-C8-C15 | 111.9 |

CC(=O)C[C@@H]1CCC=C1C:

| bond | length (Å) |
| --- | --- |
| C1-C2 | 1.508 |
| C2=O3 | 1.211 |
| C2-C4 | 1.514 |
| C4-C5 | 1.519 |
| C5-C6 | 1.539 |
| C6-C7 | 1.538 |
| C7-C8 | 1.504 |
| C8=C9 | 1.336 |
| C9-C10 | 1.493 |
| C9-C5 | 1.514 |

| angle | value (degrees) |
| --- | --- |
| C1-C2-O3 | 121.7 |
| C1-C2-C4 | 116.2 |
| O3-C2-C4 | 122.1 |
| C2-C4-C5 | 113.9 |
| C4-C5-C6 | 113.4 |
| C4-C5-C9 | 113.7 |
| C6-C5-C9 | 103.0 |
| C5-C6-C7 | 105.6 |
| C6-C7-C8 | 102.7 |
| C7-C8-C9 | 112.3 |
| C8-C9-C10 | 126.7 |
| C8-C9-C5 | 111.0 |
| C10-C9-C5 | 122.1 |

C=C(C)C[P@@H][N+](=O)[O-]:

| bond | length (Å) |
| --- | --- |
| C1=C2 | 1.335 |
| C2-C3 | 1.500 |
| C2-C4 | 1.501 |
| C4-P5 | 1.842 |
| P5-N6 | 1.828 |
| N6=O7 | 1.224 |
| N6-O8 | 1.222 |

| angle | value (degrees) |
| --- | --- |
| C1-C2-C3 | 122.6 |
| C1-C2-C4 | 121.1 |
| C3-C2-C4 | 116.3 |
| C2-C4-P5 | 115.4 |
| C4-P5-N6 | 97.5 |
| P5-N6-O7 | 116.6 |
| P5-N6-O8 | 118.0 |
| O7-N6-O8 | 125.3 |